Dissociation curves (computed, isolated molecules, molecules kept rigid in the shapes that they have in contact, zero with the same shapes far apart, machine-learned potential, ±0.004 eV)

**[NH4+] and C1CCOC1, H···O**

distance (Å): energy (eV)
1.10: -0.536
1.30: -1.192
1.50: -1.326
1.70: -1.256
1.90: -1.119
2.20: -0.900
2.50: -0.716
3.00: -0.502
3.50: -0.370
4.50: -0.224
5.50: -0.150
7.50: -0.082

**ClC1CC1 and C, Cl···C**

3.54: -0.020
3.74: -0.044
3.94: -0.049
4.14: -0.047
4.34: -0.041
4.64: -0.031
4.94: -0.023
5.44: -0.013
5.94: -0.008
6.94: -0.003
7.94: -0.002
9.94: 0.000